Distorted molecules, calculated positions (Å) and forces (eV/Å, ±0.009). Atoms in the order of the SMILES, hydrogens last

## CC(C)(C)C/C(O)=C\c1ccc(Cl)cc1

Energy above the relaxed shape: 0.398 eV

{"atoms": ["C", "C", "C", "C", "C", "C", "O", "C", "C", "C", "C", "C", "Cl", "C", "C", "H", "H", "H", "H", "H", "H", "H", "H", "H", "H", "H", "H", "H", "H", "H", "H", "H"],
 "positions": [[1.59, 0.594, -0.535], [1.831, -0.741, 0.153], [2.52, -1.623, -0.874], [2.721, -0.587, 1.347], [0.522, -1.368, 0.607], [-0.488, -1.695, -0.455], [-0.192, -2.897, -1.019], [-1.53, -0.927, -0.852], [-1.906, 0.354, -0.284], [-2.192, 0.552, 1.068], [-2.548, 1.832, 1.527], [-2.687, 2.867, 0.669], [-3.178, 4.375, 1.291], [-2.451, 2.728, -0.69], [-2.039, 1.457, -1.161], [1.086, 1.305, 0.199], [0.947, 0.52, -1.434], [2.495, 1.037, -0.849], [3.506, -1.21, -1.143], [2.675, -2.648, -0.482], [1.935, -1.728, -1.802], [3.649, -0.115, 1.081], [2.261, 0.109, 2.076], [2.955, -1.493, 1.818], [0.072, -0.671, 1.365], [0.701, -2.283, 1.122], [-0.846, -3.128, -1.697], [-2.086, -1.279, -1.722], [-2.091, -0.26, 1.72], [-2.762, 1.926, 2.611], [-2.56, 3.566, -1.349], [-1.883, 1.35, -2.202]],
 "forces": [[-2.04, 0.77, 1.157], [0.019, -0.326, -1.396], [0.454, -0.933, -0.401], [-0.448, 2.085, 0.397], [-1.261, 1.197, 0.674], [-0.288, 0.702, 0.052], [-0.278, -0.352, -0.441], [0.728, -1.24, -0.222], [-0.298, 1.121, -0.4], [0.159, 1.576, -1.232], [-0.001, -2.23, 2.002], [-0.011, 0.729, -0.808], [-0.237, 0.83, 0.222], [0.547, -1.55, -0.202], [-0.774, 1.021, 1.477], [0.524, -0.677, -0.973], [0.195, -0.147, 0.579], [1.185, 0.48, -0.242], [-0.322, -0.103, 0.123], [-0.013, 0.463, -0.173], [0.178, 0.117, 0.383], [0.54, 0.177, -0.321], [0.09, -0.477, -0.153], [0.137, -1.398, 0.678], [0.289, -0.583, -0.752], [0.397, -0.793, 0.474], [0.217, 0.226, 0.311], [-0.029, 0.101, 0.157], [-0.049, -0.931, 0.987], [0.152, 0.235, -0.925], [-0.037, 0.171, -0.21], [0.274, -0.256, -0.826]]}

## CC(=O)/C=C(/O)[Si](C)(C)C

Energy above the relaxed shape: 0.997 eV

{"atoms": ["C", "C", "O", "C", "C", "O", "Si", "C", "C", "C", "H", "H", "H", "H", "H", "H", "H", "H", "H", "H", "H", "H", "H", "H"],
 "positions": [[0.413, 0.227, 3.651], [0.242, 0.071, 2.163], [0.097, -1.034, 1.656], [0.259, 1.293, 1.365], [0.11, 1.253, 0.025], [0.142, 2.456, -0.615], [-0.14, -0.303, -1.063], [1.351, -1.417, -1.085], [-0.268, 0.435, -2.795], [-1.764, -1.153, -0.739], [-0.372, 0.872, 4.048], [0.374, -0.744, 4.132], [1.653, 0.856, 3.928], [0.392, 2.246, 1.864], [0.025, 2.311, -1.557], [2.251, -0.845, -1.31], [1.231, -2.164, -1.873], [1.489, -1.929, -0.138], [0.632, 0.976, -3.102], [-1.131, 1.095, -2.919], [-0.396, -0.379, -3.51], [-1.765, -1.673, 0.215], [-1.96, -1.876, -1.533], [-2.58, -0.429, -0.744]],
 "forces": [[3.164, 1.593, 0.608], [0.327, 0.24, -0.004], [-0.03, -0.05, 0.1], [-0.044, 0.024, 0.026], [-0.004, 0.006, 0.014], [-0.004, -0.016, 0.008], [0.01, -0.002, -0.039], [-0.022, -0.003, -0.008], [0.012, 0.039, 0.014], [-0.006, -0.016, 0.019], [0.252, 0.167, 0.075], [0.265, 0.05, 0.083], [-3.93, -1.984, -0.873], [0.005, -0.03, -0.009], [0.003, 0.006, -0.009], [0.011, 0.006, -0.001], [-0.001, 0.009, 0.009], [0.006, -0.009, 0.012], [-0.019, -0.016, 0.006], [0.011, -0.007, -0.001], [-0.007, -0.018, -0.014], [-0.001, 0.006, -0.017], [0.005, 0.006, 0.004], [-0.002, 0.0, -0.004]]}